## Deprotonation enthalpies (computed, isolated molecules, 298.15 K, from a machine-learned potential, ±2 kJ/mol)

### COC(O)C(=O)OCOC(C)=O

ion formed                 atom  deprotonation enthalpy (kJ/mol)
COC([O-])C(=O)OCOC(C)=O    O     1484
[CH2-]C(=O)OCOC(=O)C(O)OC  C     1494
CO[C-](O)C(=O)OCOC(C)=O    C     1534

### COC(O)C(=O)OCS

ion formed         atom  deprotonation enthalpy (kJ/mol)
COC(O)C(=O)OC[S-]  S     1418
COC([O-])C(=O)OCS  O     1484
CO[C-](O)C(=O)OCS  C     1537

### COC(O)C(=O)OCSC

ion formed          atom  deprotonation enthalpy (kJ/mol)
COC([O-])C(=O)OCSC  O     1474
CO[C-](O)C(=O)OCSC  C     1541

### COC(O)C(=O)OCc1ccccc1

ion formed                atom  deprotonation enthalpy (kJ/mol)
COC([O-])C(=O)OCc1ccccc1  O     1481
CO[C-](O)C(=O)OCc1ccccc1  C     1552